**Conformers (computed, isolated molecules, atoms numbered as in the SMILES, hydrogens last, from a machine-learned potential, ±0.4 kJ/mol)**

COC(=O)C1(S[C@@H]2CCCc3ncncc32)CCCCC1

conformer,shape,ΔE (kJ/mol)
1,C1-O2-C3-O4 -1°; O2-C3-C5-S6 -81°; C3-C5-S6-C7 -59°; C5-S6-C7-C8 -113°; C3 on C5 equatorial; S6 on C5 axial,0.00
2,C1-O2-C3-O4 1°; O2-C3-C5-S6 83°; C3-C5-S6-C7 44°; C5-S6-C7-C8 -160°; C3 on C5 axial; S6 on C5 equatorial,4.58
3,C1-O2-C3-O4 0°; O2-C3-C5-S6 62°; C3-C5-S6-C7 71°; C5-S6-C7-C8 80°; C3 on C5 equatorial; S6 on C5 axial,10.05
4,C1-O2-C3-O4 3°; O2-C3-C5-S6 89°; C3-C5-S6-C7 62°; C5-S6-C7-C8 -120°; C3 on C5 equatorial; S6 on C5 axial,14.33
5,C1-O2-C3-O4 0°; O2-C3-C5-S6 -154°; C3-C5-S6-C7 41°; C5-S6-C7-C8 166°; C3 on C5 equatorial; S6 on C5 axial,15.25

COC(=O)C1(SCC(=O)[C@@H]2CC[C@H]3CNCC[C@@H]3C2)CCC1

conformer,shape,ΔE (kJ/mol)
1,C1-O2-C3-O4 5°; O2-C3-C5-S6 82°; C3-C5-S6-C7 -73°; C5-S6-C7-C8 88°; S6-C7-C8-O9 25°; C8 on C10 equatorial; C14 on C13 equatorial; C17 on C18 equatorial; C12 on C13 equatorial; C19 on C18 equatorial,0.00
2,C1-O2-C3-O4 3°; O2-C3-C5-S6 84°; C3-C5-S6-C7 65°; C5-S6-C7-C8 169°; S6-C7-C8-O9 133°; C8 on C10 equatorial; C14 on C13 equatorial; C17 on C18 equatorial; C12 on C13 equatorial; C19 on C18 equatorial,1.73
3,C1-O2-C3-O4 3°; O2-C3-C5-S6 88°; C3-C5-S6-C7 69°; C5-S6-C7-C8 178°; S6-C7-C8-O9 9°; C8 on C10 equatorial; C14 on C13 equatorial; C17 on C18 equatorial; C12 on C13 equatorial; C19 on C18 equatorial,2.49
4,C1-O2-C3-O4 3°; O2-C3-C5-S6 85°; C3-C5-S6-C7 63°; C5-S6-C7-C8 137°; S6-C7-C8-O9 105°; C8 on C10 equatorial; C14 on C13 equatorial; C17 on C18 equatorial; C12 on C13 equatorial; C19 on C18 equatorial,2.90
5,C1-O2-C3-O4 6°; O2-C3-C5-S6 90°; C3-C5-S6-C7 -76°; C5-S6-C7-C8 86°; S6-C7-C8-O9 7°; C8 on C10 equatorial; C14 on C13 equatorial; C17 on C18 equatorial; C12 on C13 equatorial; C19 on C18 equatorial,8.15

COC(=O)C1(SCC(=O)[C@@H]2CC[C@H]3CNCC[C@H]3C2)CCC1

conformer,shape,ΔE (kJ/mol)
1,C1-O2-C3-O4 0°; O2-C3-C5-S6 81°; C3-C5-S6-C7 -68°; C5-S6-C7-C8 84°; S6-C7-C8-O9 -154°; C8 on C10 equatorial; C14 on C13 equatorial; C17 on C18 axial; C12 on C13 axial; C19 on C18 equatorial,0.00
2,C1-O2-C3-O4 4°; O2-C3-C5-S6 151°; C3-C5-S6-C7 -75°; C5-S6-C7-C8 66°; S6-C7-C8-O9 -103°; C8 on C10 equatorial; C14 on C13 equatorial; C17 on C18 axial; C12 on C13 axial; C19 on C18 equatorial,3.82
3,C1-O2-C3-O4 -7°; O2-C3-C5-S6 -81°; C3-C5-S6-C7 -61°; C5-S6-C7-C8 86°; S6-C7-C8-O9 6°; C8 on C10 equatorial; C14 on C13 equatorial; C17 on C18 axial; C12 on C13 axial; C19 on C18 equatorial,3.95
4,C1-O2-C3-O4 0°; O2-C3-C5-S6 88°; C3-C5-S6-C7 -70°; C5-S6-C7-C8 128°; S6-C7-C8-O9 117°; C8 on C10 equatorial; C14 on C13 equatorial; C17 on C18 axial; C12 on C13 axial; C19 on C18 equatorial,4.30
5,C1-O2-C3-O4 3°; O2-C3-C5-S6 164°; C3-C5-S6-C7 -48°; C5-S6-C7-C8 -52°; S6-C7-C8-O9 77°; C8 on C10 equatorial; C14 on C13 equatorial; C17 on C18 axial; C12 on C13 axial; C19 on C18 equatorial,13.01